Electron affinities of radicals, computed (gas phase, 298.15 K, from a machine-learned potential, ±2 kJ/mol)

| radical | anion | electron affinity (kJ/mol) |
| --- | --- | --- |
| C=CCCC(C=C)B([O])O | C=CCCC(C=C)B([O-])O | 305 |
| CC(C)CC#C[CH]C=O | CC(C)CC#C[CH-]C=O | 195 |
| [NH]C(=O)CC=NCC1CC1 | [NH-]C(=O)CC=NCC1CC1 | 297 |
| NC(=O)[CH]C=NCC1CC1 | NC(=O)[CH-]C=NCC1CC1 | 216 |
| CC(CCl)C([NH])=O | CC(CCl)C([NH-])=O | 307 |
| [CH2]C(=O)C1NCCC1N | [CH2-]C(=O)C1NCCC1N | 211 |
| CC(=O)[C]1NCCC1N | CC(=O)[C-]1NCCC1N | 103 |
| CC(=O)C1[N]CCC1N | CC(=O)C1[N-]CCC1N | 127 |
| CC(=O)C1NCCC1[NH] | CC(=O)C1NCCC1[NH-] | 145 |
| COC(=O)[C]1C=C(N(C)C)C1 | COC(=O)[C-]1C=C(N(C)C)C1 | 96 |
| [O]c1c[nH]c2cc(C=O)ccc12 | O=Cc1ccc2c([O-])c[nH]c2c1 | 192 |
| O=Cc1ccc2c(c1)[N]C=C2O | O=Cc1ccc2c(O)c[n-]c2c1 | 256 |